# Conformers, computed (isolated molecules, atoms numbered as in the SMILES, hydrogens last, ±0.1 kcal/mol)

## C[S@@](=O)[C@@H]1C(=O)N[C@H]1C=O

{"conformer": "1", "shape": "C1-S2-C4-C5 33°; N7-C8-C9-O10 -5°", "energy_above_the_lowest_kcal_per_mol": 0.00}
{"conformer": "2", "shape": "C1-S2-C4-C5 -66°; N7-C8-C9-O10 135°", "energy_above_the_lowest_kcal_per_mol": 0.15}
{"conformer": "3", "shape": "C1-S2-C4-C5 169°; N7-C8-C9-O10 -156°", "energy_above_the_lowest_kcal_per_mol": 3.56}

17
C[S@@](=O)[C@@H]1C(=O)N[C@H]1C=O conformer 1, 0.00 kcal/mol
C -2.1584 0.8230 0.0336
S -1.5907 -0.5166 1.0822
O -1.8686 -1.7787 0.3556
C 0.1967 -0.2546 0.8739
C 0.7237 1.1827 0.6879
O 0.8042 2.1537 1.3838
N 1.0571 0.9255 -0.6209
C 0.7210 -0.4939 -0.5642
C 1.8933 -1.4330 -0.6364
O 3.0223 -1.0565 -0.8280
H -1.7213 0.7359 -0.9590
H -1.9023 1.7749 0.4963
H -3.2379 0.7091 -0.0233
H 0.6942 -0.8229 1.6571
H 1.7725 1.3696 -1.1751
H -0.0541 -0.8189 -1.2624
H 1.6483 -2.4993 -0.5011

17
C[S@@](=O)[C@@H]1C(=O)N[C@H]1C=O conformer 2, 0.15 kcal/mol
C 1.8359 0.3666 1.9109
S 1.6393 -0.4431 0.3226
O 1.2527 -1.8506 0.5798
C 0.1076 0.4004 -0.1449
C -1.0949 0.0403 0.7547
O -1.3661 0.1759 1.9130
N -1.7491 -0.5612 -0.2958
C -0.6432 -0.3781 -1.2446
C -1.0297 0.4206 -2.4641
O -0.3501 1.3102 -2.9088
H 2.0018 1.4304 1.7448
H 2.7149 -0.0799 2.3684
H 0.9480 0.1947 2.5142
H 0.2978 1.4520 -0.3478
H -2.4245 -1.3072 -0.2418
H -0.1501 -1.3113 -1.5296
H -1.9903 0.1405 -2.9309

17
C[S@@](=O)[C@@H]1C(=O)N[C@H]1C=O conformer 3, 3.56 kcal/mol
C -1.6002 1.4803 -0.7609
S -1.8596 -0.1102 0.0399
O -2.7229 -0.8950 -0.8591
C -0.1581 -0.6813 -0.2097
C 0.2203 -1.9592 0.5736
O -0.1652 -3.0869 0.6170
N 1.2100 -1.2754 1.2502
C 0.8820 0.0344 0.6998
C 1.9828 0.7080 -0.0748
O 2.0396 1.9034 -0.2175
H -2.5524 2.0025 -0.7137
H -1.3270 1.2963 -1.7983
H -0.8301 2.0533 -0.2465
H 0.0508 -0.7142 -1.2792
H 1.6766 -1.5168 2.1096
H 0.4361 0.7359 1.4070
H 2.7172 0.0247 -0.5374

## C[S@@](=O)[C@H]1C(=O)N[C@H]1C=O

{"conformer": "1", "shape": "C1-S2-C4-C5 75°; N7-C8-C9-O10 -11°", "energy_above_the_lowest_kcal_per_mol": 0.00}
{"conformer": "2", "shape": "C1-S2-C4-C5 -178°; N7-C8-C9-O10 -169°", "energy_above_the_lowest_kcal_per_mol": 0.88}
{"conformer": "3", "shape": "C1-S2-C4-C5 76°; N7-C8-C9-O10 -127°", "energy_above_the_lowest_kcal_per_mol": 1.97}

17
C[S@@](=O)[C@H]1C(=O)N[C@H]1C=O conformer 1, 0.00 kcal/mol
C -2.4781 0.4744 -0.4430
S -0.7845 0.9332 -0.8001
O -0.6147 2.3670 -0.4702
C -0.0903 0.0147 0.5904
C -0.0535 -1.5152 0.3746
O -0.8836 -2.3562 0.1683
N 1.3099 -1.5333 0.4763
C 1.4613 -0.0886 0.5903
C 2.2049 0.5564 -0.5562
O 2.7948 -0.0965 -1.3807
H -2.7453 0.8867 0.5286
H -2.5514 -0.6129 -0.4503
H -3.0975 0.9119 -1.2212
H -0.5472 0.3702 1.5118
H 1.9690 -2.2112 0.1276
H 1.9101 0.2423 1.5294
H 2.1960 1.6569 -0.5757

17
C[S@@](=O)[C@H]1C(=O)N[C@H]1C=O conformer 2, 0.88 kcal/mol
C 1.3662 -0.7094 -1.8177
S -0.2348 -1.1909 -1.1554
O 0.0151 -2.0203 0.0497
C -0.7031 0.4241 -0.5145
C -2.0648 0.4007 0.2161
O -3.2001 0.2225 -0.1167
N -1.4607 0.6978 1.4070
C -0.1081 0.8328 0.8752
C 0.9357 -0.0563 1.5256
O 2.1117 0.1141 1.3137
H 1.8194 -1.6239 -2.1926
H 1.2067 -0.0130 -2.6395
H 1.9814 -0.2743 -1.0345
H -0.6406 1.1743 -1.3005
H -1.8614 0.9768 2.2872
H 0.2759 1.8534 0.8640
H 0.5615 -0.8082 2.2329

17
C[S@@](=O)[C@H]1C(=O)N[C@H]1C=O conformer 3, 1.97 kcal/mol
C 0.9983 -0.9906 2.1614
S -0.4986 -0.5337 1.2891
O -1.2242 0.4623 2.1055
C 0.3754 0.3938 0.0049
C 1.0540 -0.5100 -1.0436
O 1.9660 -1.2881 -1.0339
N 0.1812 -0.0878 -2.0095
C -0.4964 0.9114 -1.1750
C -1.9949 0.7126 -1.1086
O -2.7719 1.5962 -1.3615
H 0.6976 -1.6127 3.0000
H 1.4789 -0.0816 2.5185
H 1.6458 -1.5423 1.4802
H 1.0054 1.1436 0.4796
H 0.2011 -0.2117 -3.0090
H -0.2844 1.9443 -1.4449
H -2.3336 -0.3057 -0.8531

## C=CC[P@@](c1c(F)ccc2c1N(C#N)CC2)[C@@H](Cl)B(O)O

{"conformer": "1", "shape": "C1-C2-C3-P4 114°; C2-C3-P4-C5 176°; C3-P4-C5-C6 18°; C3-P4-C17-Cl18 -47°; P4-C17-B19-O20 -125°; hydrogen bond O21-H···N14 2.08 Å", "energy_above_the_lowest_kcal_per_mol": 0.00}
{"conformer": "2", "shape": "C1-C2-C3-P4 117°; C2-C3-P4-C5 -174°; C3-P4-C5-C6 42°; C3-P4-C17-Cl18 98°; P4-C17-B19-O20 -66°; hydrogen bond O20-H···N14 2.26 Å", "energy_above_the_lowest_kcal_per_mol": 2.87}
{"conformer": "3", "shape": "C1-C2-C3-P4 -104°; C2-C3-P4-C5 -55°; C3-P4-C5-C6 80°; C3-P4-C17-Cl18 73°; P4-C17-B19-O20 97°", "energy_above_the_lowest_kcal_per_mol": 3.38}
{"conformer": "4", "shape": "C1-C2-C3-P4 -111°; C2-C3-P4-C5 69°; C3-P4-C5-C6 44°; C3-P4-C17-Cl18 90°; P4-C17-B19-O20 -63°", "energy_above_the_lowest_kcal_per_mol": 3.47}
{"conformer": "5", "shape": "C1-C2-C3-P4 -89°; C2-C3-P4-C5 -154°; C3-P4-C5-C6 150°; C3-P4-C17-Cl18 -52°; P4-C17-B19-O20 54°", "energy_above_the_lowest_kcal_per_mol": 10.56}